Acidities of C=Cc1ccc(C(=O)O)nn1 (calculated, isolated molecules, 298.15 K, from a machine-learned potential, ±0.5 kcal/mol)

| ion formed | atom | deprotonation enthalpy (kcal/mol) |
| --- | --- | --- |
| C=Cc1ccc(C(=O)[O-])nn1 | O | 339.1 |